## Enthalpies of isomers of C10H15NO2S, computed (isolated molecules, 298.15 K, from a machine-learned potential, ±0.6 kcal/mol)

isomer: relative enthalpy (kcal/mol)
- CCc1cccc(NCS(C)(=O)=O)c1: 0.0
- CS(=O)(=O)CNCCc1ccccc1: 5.3